# Calculated enthalpies of isomers (isolated molecules, 298.15 K)

## C11H20FO4P (±0.3 kcal/mol)

{"isomer": "CP(C)CC(C)(C)[C@H]1[C@@](C)(O)O[C@@]1(F)C(=O)O", "enthalpy_above_the_lowest_of_these_kcal_per_mol": 0.0}
{"isomer": "CP(C)CC(C)(C)[C@H]1[C@](C)(O)O[C@]1(F)C(=O)O", "enthalpy_above_the_lowest_of_these_kcal_per_mol": 1.1}
{"isomer": "CP(C)CC(C)(C)[C@@H]1[C@](C)(O)O[C@@]1(F)C(=O)O", "enthalpy_above_the_lowest_of_these_kcal_per_mol": 1.1}
{"isomer": "CP(C)CC(C)(C)[C@H]1[C@](C)(O)O[C@@]1(F)C(=O)O", "enthalpy_above_the_lowest_of_these_kcal_per_mol": 2.7}

## C4H8BF (±0.3 kcal/mol)

{"isomer": "C=CBCCF", "enthalpy_above_the_lowest_of_these_kcal_per_mol": 0.0}
{"isomer": "C=CCBCF", "enthalpy_above_the_lowest_of_these_kcal_per_mol": 4.9}

## C14H18N4O (±0.8 kcal/mol)

{"isomer": "CNc1ccc(NC(=O)[C@]2(C#N)CCCCN2)cc1", "enthalpy_above_the_lowest_of_these_kcal_per_mol": 0.0}
{"isomer": "CC[C@H]1CCc2noc(NCc3ccncn3)c2C1", "enthalpy_above_the_lowest_of_these_kcal_per_mol": 29.7}
{"isomer": "C[C@H](C/C=C/c1ccccc1)[C@@H](O)Cn1ncnn1", "enthalpy_above_the_lowest_of_these_kcal_per_mol": 38.9}
{"isomer": "c1ccc2c(c1)CC[C@H](CCONc1ncn[nH]1)C2", "enthalpy_above_the_lowest_of_these_kcal_per_mol": 39.2}
{"isomer": "CO[C@]1(Cc2ccc[nH]2)CC[C@H]1/C=C/c1ncn[nH]1", "enthalpy_above_the_lowest_of_these_kcal_per_mol": 40.9}
{"isomer": "OC[C@H](c1ccnc2nnncc12)C1CCCCC1", "enthalpy_above_the_lowest_of_these_kcal_per_mol": 43.1}

## C13H19N (±0.2 kcal/mol)

{"isomer": "C[C@H](c1ccccc1)[C@@H]1CCCCN1", "enthalpy_above_the_lowest_of_these_kcal_per_mol": 0.0}
{"isomer": "C[C@H](c1ccccc1)[C@H]1CCCCN1", "enthalpy_above_the_lowest_of_these_kcal_per_mol": 0.8}

## C8H15N7O4S3 (±0.3 kcal/mol)

{"isomer": "N[C@H](S[C@]1([N+](=O)[O-])NC[C@H](CSc2ccn[nH]2)N1)S(N)(=O)=O", "enthalpy_above_the_lowest_of_these_kcal_per_mol": 0.0}
{"isomer": "N[C@H](S[C@@]1([N+](=O)[O-])NC[C@@H](CSc2ccn[nH]2)N1)S(N)(=O)=O", "enthalpy_above_the_lowest_of_these_kcal_per_mol": 0.5}
{"isomer": "N[C@H](S[C@]1([N+](=O)[O-])NC[C@@H](CSc2ccn[nH]2)N1)S(N)(=O)=O", "enthalpy_above_the_lowest_of_these_kcal_per_mol": 2.3}
{"isomer": "N[C@H](S[C@@]1([N+](=O)[O-])NC[C@H](CSc2ccn[nH]2)N1)S(N)(=O)=O", "enthalpy_above_the_lowest_of_these_kcal_per_mol": 7.8}

## C12H15NO (±0.2 kcal/mol)

{"isomer": "Nc1ccc(/C=C(\\CO)C2CC2)cc1", "enthalpy_above_the_lowest_of_these_kcal_per_mol": 0.0}
{"isomer": "Nc1ccc(/C=C(/CO)C2CC2)cc1", "enthalpy_above_the_lowest_of_these_kcal_per_mol": 0.1}

## C11H10N6OS (±0.3 kcal/mol)

{"isomer": "N#C[C@H]1CSC[C@H]2C[C@]21/N=N/C(=O)c1ccnnn1", "enthalpy_above_the_lowest_of_these_kcal_per_mol": 0.0}
{"isomer": "N#C[C@H]1CSC[C@@H]2C[C@]21/N=N/C(=O)c1ccnnn1", "enthalpy_above_the_lowest_of_these_kcal_per_mol": 21.2}

## C16H25BClN3O2S (±0.3 kcal/mol)

{"isomer": "N[C@H]1CCC[C@@]2(SCc3ncc(Cl)nc3B(O)O)CCCCC[C@H]12", "enthalpy_above_the_lowest_of_these_kcal_per_mol": 0.0}
{"isomer": "N[C@H]1CCC[C@@]2(SCc3ncc(Cl)nc3B(O)O)CCCCC[C@@H]12", "enthalpy_above_the_lowest_of_these_kcal_per_mol": 0.6}
{"isomer": "N[C@H]1CCC[C@]2(SCc3ncc(Cl)nc3B(O)O)CCCCC[C@H]12", "enthalpy_above_the_lowest_of_these_kcal_per_mol": 2.5}
{"isomer": "N[C@H]1CCC[C@]2(SCc3ncc(Cl)nc3B(O)O)CCCCC[C@@H]12", "enthalpy_above_the_lowest_of_these_kcal_per_mol": 8.3}